## Enthalpies of homolysis (calculated, gas phase, 298.15 K, ±0.02 eV)

### CN(C)C1C=CCCC1C(F)(F)F

| bond | radicals formed | enthalpy of homolysis (eV) |
| --- | --- | --- |
| C-N | [CH3] + C[N]C1C=CCCC1C(F)(F)F | 3.334 |
| C-N | C[N]C + FC(F)(F)C1[CH]C=CCC1 | 2.663 |
| C-C | CN(C)C1[CH]CCC=C1 + F[C](F)F | 4.277 |
| C-F | CN(C)C1C=CCCC1[C](F)F + [F] | 5.491 |
| C-H | [CH2]N(C)C1C=CCCC1C(F)(F)F + [H] | 4.038 |
| C-H | CN(C)[C]1C=CCCC1C(F)(F)F + [H] | 3.403 |
| C-H | CN(C)C1[C]=CCCC1C(F)(F)F + [H] | 4.772 |
| C-H | CN(C)C1C=[C]CCC1C(F)(F)F + [H] | 4.745 |
| C-H | CN(C)C1C=C[CH]CC1C(F)(F)F + [H] | 3.702 |
| C-H | CN(C)C1C=CC[CH]C1C(F)(F)F + [H] | 4.263 |
| C-H | CN(C)C1C=CCC[C]1C(F)(F)F + [H] | 4.237 |

### CN(C)C1CC=CCC1

| bond | radicals formed | enthalpy of homolysis (eV) |
| --- | --- | --- |
| C-N | [CH3] + C[N]C1CC=CCC1 | 3.315 |
| C-N | C[N]C + [CH]1CC=CCC1 | 3.359 |
| C-H | [CH2]N(C)C1CC=CCC1 + [H] | 3.953 |
| C-H | CN(C)[C]1CC=CCC1 + [H] | 3.982 |
| C-H | CN(C)C1[CH]C=CCC1 + [H] | 3.635 |
| C-H | CN(C)C1C[C]=CCC1 + [H] | 4.719 |
| C-H | CN(C)C1CC=[C]CC1 + [H] | 4.761 |
| C-H | CN(C)C1C[CH]C=CC1 + [H] | 3.641 |
| C-H | CN(C)C1[CH]CC=CC1 + [H] | 4.278 |